Calculated tautomeric equilibria (isolated molecules, 298.15 K, from a machine-learned potential, ±0.02 eV)

{"tautomer_a": "CC(=O)Oc1cscc1Cl", "tautomer_b": "C=C(O)Oc1cscc1Cl", "delta_h_a_to_b_ev": 1.084, "delta_g_a_to_b_ev": 1.102, "b_at_equilibrium": "<1"}
{"tautomer_a": "CC(=O)Oc1cscc1F", "tautomer_b": "C=C(O)Oc1cscc1F", "delta_h_a_to_b_ev": 1.161, "delta_g_a_to_b_ev": 1.177, "b_at_equilibrium": "<1"}